Computed effects of one substituent (gas phase, 298.15 K, ±0.5 kcal/mol)

Bond dissociation enthalpy:

substituent: molecule | product | bond dissociation enthalpy (kcal/mol)
ethyl: CCCCC(F)Cl | CCC[CH]C(F)Cl + [H] | 99.5
carbamoyl: NC(=O)CCC(F)Cl | NC(=O)C[CH]C(F)Cl + [H] | 100.8
H: CCC(F)Cl | C[CH]C(F)Cl + [H] | 99.1
allyl: C=CCCCC(F)Cl | C=CCC[CH]C(F)Cl + [H] | 99.1
formyl: O=CCCC(F)Cl | O=CC[CH]C(F)Cl + [H] | 100.1

substituent: molecule | product | bond dissociation enthalpy (kcal/mol)
chloro: C=CC(N)C(=O)NCCl | C=CC(N)[C]=O + [NH]CCl | 97.8
formyl: C=CC(N)C(=O)NCC=O | C=CC(N)[C]=O + [NH]CC=O | 98.7
ethynyl: C#CCNC(=O)C(N)C=C | C#CC[NH] + C=CC(N)[C]=O | 98.0
silyl: C=CC(N)C(=O)NC[SiH3] | C=CC(N)[C]=O + [NH]C[SiH3] | 94.9
trifluoromethoxy: C=CC(N)C(=O)NCOC(F)(F)F | C=CC(N)[C]=O + [NH]COC(F)(F)F | 98.3

Proton affinity:

substituent: molecule | product | proton affinity (kcal/mol)
tert-butyl: CN(CC(=O)O)C(=O)CC(C)(C)C | CN(CC(=O)O)C(=[OH+])CC(C)(C)C | 218.9
acetamido: CC(=O)NCC(=O)N(C)CC(=O)O | CC(=O)NCC(=[OH+])N(C)CC(=O)O | 223.7
mercapto: CN(CC(=O)O)C(=O)CS | CN(CC(=O)O)C(=[OH+])CS | 217.5
bromo: CN(CC(=O)O)C(=O)CBr | CN(CC(=O)O)C(=[OH+])CBr | 212.6
formyl: CN(CC(=O)O)C(=O)CC=O | CN(CC(=O)O)C(=[OH+])CC=O | 218.7